Conformers (computed, isolated molecules, atoms numbered as in the SMILES, hydrogens last, from a machine-learned potential, ±0.4 kJ/mol):

**C=Cc1ccc(C)cc1[C@@H](CCO)Oc1noc(N)n1**

| conformer | shape | ΔE (kJ/mol) |
| --- | --- | --- |
| 1 | C1-C2-C3-C4 -32°; C8-C9-C10-C11 113°; C9-C10-C11-C12 -89°; C10-C11-C12-O13 -58°; C11-C12-O13-H35 -25°; hydrogen bond O13-H···N16 2.24 Å | 0.00 |
| 2 | C1-C2-C3-C4 35°; C8-C9-C10-C11 -38°; C9-C10-C11-C12 -175°; C10-C11-C12-O13 60°; C11-C12-O13-H35 -80°; hydrogen bond O13-H···N20 2.03 Å | 1.68 |
| 3 | C1-C2-C3-C4 42°; C8-C9-C10-C11 -68°; C9-C10-C11-C12 -62°; C10-C11-C12-O13 -175°; C11-C12-O13-H35 -65° | 2.69 |
| 4 | C1-C2-C3-C4 -33°; C8-C9-C10-C11 111°; C9-C10-C11-C12 -69°; C10-C11-C12-O13 -58°; C11-C12-O13-H35 -49° | 8.89 |
| 5 | C1-C2-C3-C4 36°; C8-C9-C10-C11 -75°; C9-C10-C11-C12 -65°; C10-C11-C12-O13 -178°; C11-C12-O13-H35 -65° | 9.21 |

**C=Cc1ccc(C)cc1/C=C(/O)[C@@H](C#N)c1nnc[nH]1**

| conformer | shape | ΔE (kJ/mol) |
| --- | --- | --- |
| 1 | C1-C2-C3-C4 30°; C8-C9-C10-C11 51°; C10-C11-O12-H31 0°; C10-C11-C13-C14 125°; C11-C13-C16-N17 110° | 0.00 |
| 2 | C1-C2-C3-C4 -29°; C8-C9-C10-C11 123°; C10-C11-O12-H31 138°; C10-C11-C13-C14 116°; C11-C13-C16-N17 -30°; hydrogen bond O12-H···N17 1.94 Å | 3.59 |
| 3 | C1-C2-C3-C4 -31°; C8-C9-C10-C11 122°; C10-C11-O12-H31 -5°; C10-C11-C13-C14 122°; C11-C13-C16-N17 117° | 4.79 |
| 4 | C1-C2-C3-C4 -31°; C8-C9-C10-C11 -53°; C10-C11-O12-H31 -7°; C10-C11-C13-C14 112°; C11-C13-C16-N17 121° | 5.16 |
| 5 | C1-C2-C3-C4 35°; C8-C9-C10-C11 -112°; C10-C11-O12-H31 -4°; C10-C11-C13-C14 112°; C11-C13-C16-N17 137° | 8.04 |